## Reaction enthalpies from bond strengths, computed (isolated molecules, 298.15 K, bond dissociation enthalpies in kJ/mol, ±3 kJ/mol)

O=C(Nc1ccncn1)c1ccccc1 + N (ammonia) → Nc1ccncn1 + NC(=O)c1ccccc1 (carbamoylbenzene): ΔH 1 kJ/mol
  broken: C-N in O=C(Nc1ccncn1)c1ccccc1 463, N-H in N (ammonia) 449
  formed: C-N in Nc1ccncn1 449, N-H in NC(=O)c1ccccc1 (carbamoylbenzene) 462